Acidities (calculated, isolated molecules, 298.15 K, from a machine-learned potential, ±2 kJ/mol)

CC(=O)N(C)CO:

ion formed: atom | deprotonation enthalpy (kJ/mol)
- CC(=O)N(C)C[O-]: O | 1510
- [CH2-]C(=O)N(C)CO: C | 1540

COc1cc2cccc(Cl)c2[nH]1:

- COc1cc2cccc(Cl)c2[n-]1: N | 1426

COc1c[nH]c(N)n1:

- COc1c[n-]c(N)n1: N | 1463
- COc1c[nH]c([NH-])n1: N | 1509

O=C(Cc1cccs1)SCOc1ccccc1:

- O=C([CH-]c1cccs1)SCOc1ccccc1: C | 1408

O=S(=O)(CC1CC1)NCC1CC1:

- O=S(=O)(CC1CC1)[N-]CC1CC1: N | 1451
- O=S(=O)([CH-]C1CC1)NCC1CC1: C | 1538

CCc1c[nH]c2cc(OC)ccc12:

- CCc1c[n-]c2cc(OC)ccc12: N | 1466

CC(=O)NCC(C(=O)NCCO)C(C)(C)C:

- CC(=O)NCC(C(=O)[N-]CCO)C(C)(C)C: N | 1423
- CC(=O)[N-]CC(C(=O)NCCO)C(C)(C)C: N | 1428
- CC(=O)NCC(C(=O)NCC[O-])C(C)(C)C: O | 1437
- [CH2-]C(=O)NCC(C(=O)NCCO)C(C)(C)C: C | 1486
- CC(=O)NC[C-](C(=O)NCCO)C(C)(C)C: C | 1511

C#CCSCC(C)(Sc1nnno1)P(C)C:

- [C-]#CCSCC(C)(Sc1nnno1)P(C)C: C | 1513

C=Cc1cc(N(C)C)[nH]n1:

- C=Cc1cc(N(C)C)[n-]n1: N | 1455